Bond lengths and angles of FC(F)(F)O[C@@H]1CC[C@@H]2OCC[C@@H](Br)[C@H]2C1, calculated (gas phase, atoms numbered as in the SMILES, hydrogens last):

bond: length (Å)
- F1-C2: 1.322
- C2-F3: 1.341
- C2-F4: 1.341
- C2-O5: 1.332
- O5-C6: 1.457
- C6-C7: 1.520
- C7-C8: 1.525
- C8-C9: 1.515
- C9-O10: 1.417
- O10-C11: 1.418
- C11-C12: 1.519
- C12-C13: 1.519
- C13-Br14: 1.973
- C13-C15: 1.521
- C15-C16: 1.523
- C16-C6: 1.516
- C15-C9: 1.526

angle: value (degrees)
- F1-C2-F3: 108.0
- F1-C2-F4: 108.2
- F1-C2-O5: 108.6
- F3-C2-F4: 106.1
- F3-C2-O5: 112.7
- F4-C2-O5: 113.0
- C2-O5-C6: 115.8
- O5-C6-C7: 109.3
- O5-C6-C16: 106.7
- C7-C6-C16: 111.6
- C6-C7-C8: 111.7
- C7-C8-C9: 111.1
- C8-C9-O10: 107.6
- C8-C9-C15: 110.6